Geometry of O=C(O)CCO/C=C/[SiH3], C5H10O3Si, computed (isolated molecules, Å, at the energy minimum)

19
C5H10O3Si
O -1.1304 -2.3853 -2.0739
C -1.9977 -2.1551 -1.2718
O -3.1847 -2.7909 -1.2777
C -1.9117 -1.1510 -0.1606
C -0.5776 -0.4438 -0.1628
O -0.6023 0.4682 0.9246
C 0.5110 1.2127 1.1033
C 1.6382 1.2015 0.3779
Si 3.0340 2.3191 0.8242
H -3.1579 -3.4111 -2.0172
H -2.0755 -1.6639 0.7869
H -2.7282 -0.4377 -0.2736
H 0.2419 -1.1538 -0.0388
H -0.4206 0.0926 -1.1001
H 0.3803 1.8643 1.9577
H 1.7230 0.5311 -0.4685
H 4.2663 1.5547 1.1047
H 2.6521 3.0803 2.0314
H 3.3400 3.2682 -0.2655

Rotational constants (GHz): 4.744, 0.410, 0.381